## Enthalpies of homolysis, calculated (gas phase, 298.15 K, ±2 kJ/mol)

### C=CCC(=O)C=Cc1ccc(C)cc1

bond: radicals formed; enthalpy of homolysis (kJ/mol)
C-C: [CH]=C (vinyl radical) + [CH2]C(=O)C=Cc1ccc(C)cc1; 393
C-C: [CH2]C=C (allyl radical) + Cc1ccc(C=C[C]=O)cc1; 285
C-C: C=CC[C]=O + [CH]=Cc1ccc(C)cc1; 406
C-C: [CH]=CC(=O)CC=C + Cc1cc[c]cc1; 492
C-C: C=CCC(=O)C=Cc1cc[c]cc1 + [CH3] (methyl radical); 434
C-H: [CH]=CCC(=O)C=Cc1ccc(C)cc1 + [H] (hydrogen atom); 464
C-H: C=[C]CC(=O)C=Cc1ccc(C)cc1 + [H] (hydrogen atom); 451
C-H: C=C[CH]C(=O)C=Cc1ccc(C)cc1 + [H] (hydrogen atom); 334
C-H: C=CCC(=O)[C]=Cc1ccc(C)cc1 + [H] (hydrogen atom); 460
C-H: C=CCC(=O)C=[C]c1ccc(C)cc1 + [H] (hydrogen atom); 429
C-H: C=CCC(=O)C=Cc1[c]cc(C)cc1 + [H] (hydrogen atom); 469
C-H: C=CCC(=O)C=Cc1c[c]c(C)cc1 + [H] (hydrogen atom); 471
C-H: [CH2]c1ccc(C=CC(=O)CC=C)cc1 + [H] (hydrogen atom); 368

### C=CCC=CC(=O)CC

C-C: [CH]=C (vinyl radical) + [CH2]C=CC(=O)CC; 347
C-C: [CH2]C=C (allyl radical) + [CH]=CC(=O)CC; 361
C-C: [CH]=CCC=C + CC[C]=O; 404
C-C: C=CCC=C[C]=O + [CH2]C (ethyl radical); 348
C-C: [CH2]C(=O)C=CCC=C + [CH3] (methyl radical); 355
C-H: [CH]=CCC=CC(=O)CC + [H] (hydrogen atom); 466
C-H: C=[C]CC=CC(=O)CC + [H] (hydrogen atom); 453
C-H: C=C[CH]C=CC(=O)CC + [H] (hydrogen atom); 318
C-H: C=CC[C]=CC(=O)CC + [H] (hydrogen atom); 450
C-H: C=CCC=[C]C(=O)CC + [H] (hydrogen atom); 459
C-H: C=CCC=CC(=O)[CH]C + [H] (hydrogen atom); 379
C-H: [CH2]CC(=O)C=CCC=C + [H] (hydrogen atom); 424

### C=CCC=CC(=O)CC(C)=O

C-C: [CH]=C (vinyl radical) + [CH2]C=CC(=O)CC(C)=O; 351
C-C: [CH2]C=C (allyl radical) + [CH]=CC(=O)CC(C)=O; 367
C-C: [CH]=CCC=C + CC(=O)C[C]=O; 413
C-C: C=CCC=C[C]=O + [CH2]C(C)=O; 326
C-C: [CH2]C(=O)C=CCC=C + C[C]=O (acetyl radical); 329
C-C: C=CCC=CC(=O)C[C]=O + [CH3] (methyl radical); 364
C-H: [CH]=CCC=CC(=O)CC(C)=O + [H] (hydrogen atom); 466
C-H: C=[C]CC=CC(=O)CC(C)=O + [H] (hydrogen atom); 452
C-H: C=C[CH]C=CC(=O)CC(C)=O + [H] (hydrogen atom); 317
C-H: C=CC[C]=CC(=O)CC(C)=O + [H] (hydrogen atom); 452
C-H: C=CCC=[C]C(=O)CC(C)=O + [H] (hydrogen atom); 469
C-H: C=CCC=CC(=O)[CH]C(C)=O + [H] (hydrogen atom); 390
C-H: [CH2]C(=O)CC(=O)C=CCC=C + [H] (hydrogen atom); 402

### C=CCC=CC(=O)CC1CC1

C-C: [CH]=C (vinyl radical) + [CH2]C=CC(=O)CC1CC1; 347
C-C: [CH2]C=C (allyl radical) + [CH]=CC(=O)CC1CC1; 361
C-C: [CH]=CCC=C + O=[C]CC1CC1; 403
C-C: C=CCC=C[C]=O + [CH2]C1CC1; 335
C-C: [CH2]C(=O)C=CCC=C + [CH]1CC1; 389
C-H: [CH]=CCC=CC(=O)CC1CC1 + [H] (hydrogen atom); 466
C-H: C=[C]CC=CC(=O)CC1CC1 + [H] (hydrogen atom); 453
C-H: C=C[CH]C=CC(=O)CC1CC1 + [H] (hydrogen atom); 316
C-H: C=CC[C]=CC(=O)CC1CC1 + [H] (hydrogen atom); 452
C-H: C=CCC=[C]C(=O)CC1CC1 + [H] (hydrogen atom); 458
C-H: C=CCC=CC(=O)[CH]C1CC1 + [H] (hydrogen atom); 365
C-H: C=CCC=CC(=O)C[C]1CC1 + [H] (hydrogen atom); 445
C-H: C=CCC=CC(=O)CC1[CH]C1 + [H] (hydrogen atom); 455

### C=CCC=CC(=O)CCN

C-C: [CH]=C (vinyl radical) + [CH2]C=CC(=O)CCN; 349
C-C: [CH2]C=C (allyl radical) + [CH]=CC(=O)CCN; 362
C-C: [CH]=CCC=C + NCC[C]=O; 407
C-C: C=CCC=C[C]=O + [CH2]CN; 355
C-C: [CH2]C(=O)C=CCC=C + [CH2]N; 329
C-N: [CH2]CC(=O)C=CCC=C + [NH2] (amino radical); 363
C-H: [CH]=CCC=CC(=O)CCN + [H] (hydrogen atom); 466
C-H: C=[C]CC=CC(=O)CCN + [H] (hydrogen atom); 453
C-H: C=C[CH]C=CC(=O)CCN + [H] (hydrogen atom); 313
C-H: C=CC[C]=CC(=O)CCN + [H] (hydrogen atom); 452
C-H: C=CCC=[C]C(=O)CCN + [H] (hydrogen atom); 459
C-H: C=CCC=CC(=O)[CH]CN + [H] (hydrogen atom); 392
C-H: C=CCC=CC(=O)C[CH]N + [H] (hydrogen atom); 387
N-H: C=CCC=CC(=O)CC[NH] + [H] (hydrogen atom); 422

### C=CCC=CC(=O)CCO

C-C: [CH]=C (vinyl radical) + [CH2]C=CC(=O)CCO; 347
C-C: [CH2]C=C (allyl radical) + [CH]=CC(=O)CCO; 365
C-C: [CH]=CCC=C + O=[C]CCO; 410
C-C: C=CCC=C[C]=O + [CH2]CO; 360
C-C: [CH2]C(=O)C=CCC=C + [CH2]O; 351
C-O: [CH2]CC(=O)C=CCC=C + [OH] (hydroxyl radical); 403
C-H: [CH]=CCC=CC(=O)CCO + [H] (hydrogen atom); 466
C-H: C=[C]CC=CC(=O)CCO + [H] (hydrogen atom); 454
C-H: C=C[CH]C=CC(=O)CCO + [H] (hydrogen atom); 316
C-H: C=CC[C]=CC(=O)CCO + [H] (hydrogen atom); 450
C-H: C=CCC=[C]C(=O)CCO + [H] (hydrogen atom); 459
C-H: C=CCC=CC(=O)[CH]CO + [H] (hydrogen atom); 392
C-H: C=CCC=CC(=O)C[CH]O + [H] (hydrogen atom); 398
O-H: C=CCC=CC(=O)CC[O] + [H] (hydrogen atom); 451